Distorted molecules, calculated positions (bohr) and forces (hartree/bohr, ±0.00018). Atoms in the order of the SMILES, hydrogens last

## F/C=C/Cc1cccs1

Energy above the relaxed shape: 0.2235 hartree

atom,x (bohr),y (bohr),z (bohr),Fx (hartree/bohr),Fy (hartree/bohr),Fz (hartree/bohr)
F1,4.260,0.893,6.334,-0.0239,-0.0130,-0.0367
C2,3.729,0.708,3.766,0.1820,0.1485,0.0523
C3,2.607,-0.837,2.467,-0.1580,-0.1252,0.0405
C4,1.908,-0.860,-0.120,0.1555,-0.0261,-0.0457
C5,-0.516,-0.052,-0.728,-0.0899,-0.0172,-0.1019
C6,-2.025,-1.222,-2.819,0.0821,-0.0336,0.0863
C7,-4.406,-0.058,-2.930,0.0462,-0.2373,-0.1441
C8,-4.715,1.954,-2.035,-0.0446,0.3067,0.1803
S9,-2.119,2.558,0.158,-0.0102,0.0197,-0.0005
H10,5.474,2.041,2.575,-0.0586,-0.0323,0.0385
H11,0.990,-2.070,3.776,0.0485,0.0260,-0.0326
H12,2.592,-2.876,-0.760,-0.0301,0.0354,-0.0009
H13,4.027,0.372,-1.081,-0.0661,-0.0228,0.0155
H14,-1.254,-3.249,-3.322,-0.0282,0.0457,-0.0015
H15,-5.536,-0.871,-4.261,-0.0427,-0.0193,-0.0320
H16,-6.283,3.611,-1.740,0.0380,-0.0552,-0.0175

## Cc1ccc(C/C=C/c2cccs2)cc1

Energy above the relaxed shape: 0.0513 hartree

atom,x (bohr),y (bohr),z (bohr),Fx (hartree/bohr),Fy (hartree/bohr),Fz (hartree/bohr)
C1,-7.153,-2.870,4.065,-0.0007,-0.0010,-0.0020
C2,-5.428,-1.055,2.726,-0.0130,-0.0131,0.0052
C3,-5.519,-0.771,0.109,-0.0005,-0.0004,-0.0010
C4,-3.961,0.954,-1.120,-0.0054,-0.0026,-0.0200
C5,-2.269,2.447,0.232,-0.0216,-0.0079,-0.0914
C6,-0.529,4.252,-1.102,0.0011,0.0003,0.0073
C7,1.972,3.131,-1.856,-0.0006,-0.0014,0.0007
C8,2.689,0.746,-1.416,-0.0001,0.0005,-0.0001
C9,5.096,-0.362,-2.135,0.0003,0.0000,0.0000
C10,5.859,-2.800,-1.686,0.0006,0.0002,-0.0007
C11,8.318,-3.334,-2.623,-0.0002,0.0011,-0.0003
C12,9.391,-1.287,-3.770,-0.0006,-0.0008,0.0007
S13,7.425,1.286,-3.716,-0.0003,0.0000,0.0001
C14,-2.434,1.936,2.629,0.1466,0.1274,0.1182
C15,-3.725,0.438,4.074,-0.0659,-0.0684,0.0207
H16,-7.779,-4.364,2.800,-0.0005,-0.0005,0.0002
H17,-8.829,-1.903,4.772,-0.0002,0.0002,0.0001
H18,-6.209,-3.738,5.674,0.0002,0.0000,0.0003
H19,-6.821,-1.911,-0.980,0.0002,0.0001,0.0002
H20,-4.056,1.133,-3.157,-0.0017,-0.0015,-0.0012
H21,-1.459,4.985,-2.796,-0.0009,-0.0011,0.0008
H22,-0.178,5.893,0.104,0.0000,-0.0003,0.0007
H23,3.255,4.402,-2.829,0.0000,0.0003,-0.0001
H24,1.411,-0.526,-0.444,0.0000,-0.0001,0.0000
H25,4.677,-4.153,-0.720,-0.0003,-0.0003,0.0003
H26,9.242,-5.142,-2.456,0.0002,-0.0003,0.0001
H27,11.225,-1.150,-4.639,0.0003,0.0000,-0.0002
H28,-0.854,3.293,3.932,-0.0421,-0.0360,-0.0352
H29,-3.614,0.247,6.109,0.0050,0.0055,-0.0037